Geometry, computed (gas phase, Å, at the energy minimum):

48
C14H28N3O2P
H 1.467 1.830 -1.473
H 0.619 1.439 1.276
C -1.371 2.277 -0.542
C 1.830 0.811 -1.592
N 0.749 -1.405 0.806
H -2.119 3.030 -0.798
C 0.482 -1.338 3.256
C 1.469 -1.792 -3.748
H -0.941 1.924 -1.478
N 2.627 -1.741 -4.284
C 2.839 0.580 -0.491
C -2.040 1.148 0.245
C -3.498 0.905 2.403
N 3.650 -0.508 -0.639
H -4.091 1.495 3.102
H 4.443 -1.807 -3.871
C -2.797 1.823 1.409
C -3.040 0.435 -0.668
C -1.049 0.123 0.823
H 0.651 -0.745 4.156
H -0.941 -1.628 -0.426
H -2.099 2.468 1.950
H 1.638 -1.560 0.356
H -4.174 0.210 1.906
H 0.314 -2.624 -2.195
H -3.518 -0.404 -0.161
H 4.419 -0.567 0.006
H 2.325 0.745 -2.566
H -2.790 0.322 2.991
P 0.330 -0.271 -1.780
C 0.906 -0.566 2.016
C -0.253 -0.835 -0.099
H -1.660 -0.567 1.414
H 0.670 -1.726 -4.476
H 1.950 -0.268 2.119
H 3.754 -0.939 -1.545
O 3.660 -1.814 -3.317
H 1.047 -2.265 3.338
H -3.538 2.491 0.961
C 0.030 0.660 1.759
O 2.913 1.311 0.479
H -2.546 0.053 -1.562
H -3.821 1.127 -0.989
H -0.594 2.771 0.042
H 1.952 -2.189 -1.695
C 1.107 -1.882 -2.307
H -0.577 -1.598 3.207
H -0.384 1.062 2.683

Structure: CCC(C)(C)[C@@H]1C[C@@H](C)N[C@@H]1[P@](C/C=N\O)CC(N)=O

17
C5H9ClO2
H 1.322 1.416 0.740
H 0.293 2.853 0.553
C 1.095 2.266 0.093
H -1.779 0.105 0.913
H -0.449 -3.637 1.304
C -1.043 -0.569 0.498
H 0.471 -0.896 -0.944
H -1.273 1.647 -0.749
H -0.219 -2.866 -0.304
Cl 1.537 -2.401 1.187
O 0.733 1.853 -1.207
C -0.299 -0.242 -0.557
O -1.032 -1.736 1.208
H 1.979 2.888 -0.009
C -0.457 1.089 -1.223
C -0.178 -2.733 0.775
H -0.699 0.964 -2.278

Structure: COC/C=C/OCCl

22
C8H12O2
H 2.425 -3.796 -2.803
C -0.930 -0.305 -0.000
O 2.541 -1.588 -1.508
H 0.733 3.573 2.042
C 1.441 -3.512 -2.449
H 1.193 -0.190 -0.349
C -1.128 0.908 0.789
H -1.800 -0.915 -0.207
H -3.196 0.559 0.995
H -0.899 3.678 1.389
C 0.252 -0.699 -0.478
C -2.361 1.207 1.224
O 0.318 -1.867 -1.212
H 1.032 -4.288 -1.805
C -0.192 3.019 1.891
H 0.529 2.048 0.117
C 0.077 1.767 1.073
H 0.824 1.153 1.582
H 0.760 -3.385 -3.288
H -2.565 2.090 1.810
C 1.542 -2.228 -1.687
H -0.597 2.773 2.872

Structure: C=C(/C=C/OC(C)=O)CC

22
C8H12O2
C 1.018 2.110 1.207
O 1.558 3.068 0.730
C 0.008 -2.243 -2.325
H -2.606 -0.990 -0.639
O 0.725 0.977 0.507
C 0.775 -0.068 -1.631
C 0.070 -1.319 -1.352
C 0.568 1.959 2.626
H -0.861 -2.618 0.035
C 1.076 0.956 -0.827
C -1.879 -0.726 0.129
H 0.465 -2.075 -3.290
H 0.746 2.884 3.163
H -0.497 -3.186 -2.167
C -0.609 -1.559 -0.029
H -0.490 1.703 2.648
H -2.336 -0.897 1.103
H 1.612 1.830 -1.161
H 1.115 1.143 3.095
H 0.077 -1.338 0.788
H 1.128 0.052 -2.647
H -1.665 0.337 0.038

Structure: C=C(/C=C\OC(C)=O)CC

21
C7H11NO2
H -0.604 -0.729 1.764
C -0.480 -1.176 -3.767
H 0.013 1.148 -0.238
H -0.053 1.548 4.130
C 0.033 0.144 1.592
H -1.665 2.213 3.799
O 1.215 -1.763 0.013
H -0.973 -1.955 -4.330
H 2.184 -0.512 -2.156
N 0.334 0.300 0.200
H -1.404 0.449 3.901
H 0.620 -2.500 -2.565
H -0.724 -0.152 -4.016
H 0.786 0.564 -2.262
C 1.109 -0.440 -1.984
C 0.394 -1.469 -2.806
C 0.897 -0.706 -0.507
C -0.982 1.399 3.578
C -0.676 1.375 2.108
O -0.963 2.288 1.364
H 0.938 -0.026 2.181

Structure: C=CCC(=O)NCC(C)=O

35
C11H18N2O3S
H 0.810 -1.850 0.192
H -2.103 2.511 -2.618
H 0.488 0.893 3.970
C -0.199 -0.844 -1.415
N -1.237 0.144 3.363
H -1.132 -0.857 3.221
C -0.953 1.400 -0.942
N 0.007 0.782 3.087
H -1.796 -1.465 -3.563
H 1.995 1.841 1.761
C 0.327 -0.939 -0.126
C -0.838 0.317 -1.831
C 0.844 0.080 2.140
H 2.839 -1.348 3.413
C 1.789 -1.586 3.586
O 3.151 0.169 1.318
H -1.918 -0.951 -5.997
H -2.989 0.119 -5.087
H -0.105 -1.685 -2.084
C -1.291 -0.592 -3.984
C 2.188 0.824 2.109
O 1.002 -1.300 2.445
H 2.765 0.027 0.448
H -0.241 -0.846 -4.150
H -1.434 0.718 -5.677
H 1.689 -2.652 3.764
S -1.748 2.903 -1.392
H 2.607 0.888 3.113
O -1.377 0.492 -3.066
H 1.430 -1.054 4.472
H -0.515 2.121 1.025
C 0.217 0.124 0.760
C -0.423 1.290 0.336
H -1.900 0.473 2.673
C -1.949 -0.146 -5.265

Structure: CCOc1ccc([C@@](CO)(NN)OC)cc1S